## Computed geometry (gas phase, Å, at the energy minimum)

### CC(=O)c1[nH]c(CN)nc1NCC(N)=O, C8H13N5O2

28
C8H13N5O2
C 2.920 -1.923 -1.252
C 1.508 -1.946 -0.720
O 0.906 -3.005 -0.541
C 0.870 -0.698 -0.429
N 1.380 0.588 -0.597
C 0.406 1.452 -0.281
C 0.628 2.928 -0.304
N 1.805 3.238 -1.113
N -0.718 0.848 0.079
C -0.439 -0.482 -0.004
N -1.350 -1.441 0.318
C -2.757 -1.111 0.376
C -3.248 -0.604 1.726
N -2.391 -0.769 2.758
O -4.363 -0.133 1.838
H 2.970 -1.346 -2.177
H 3.243 -2.942 -1.443
H 3.593 -1.459 -0.530
H 2.299 0.877 -0.887
H 0.814 3.265 0.717
H -0.296 3.406 -0.634
H 1.561 3.269 -2.094
H 2.167 4.149 -0.873
H -1.062 -2.370 0.049
H -3.019 -0.344 -0.353
H -3.335 -2.004 0.149
H -2.640 -0.382 3.648
H -1.448 -1.059 2.575

Rotational constants (GHz): 0.726, 0.412, 0.280

### CC(=O)c1[nH]cc2c1CCC2, C9H11NO

22
C9H11NO
C -2.680 1.203 0.564
C -2.454 0.072 -0.403
O -3.371 -0.451 -1.018
C -1.087 -0.390 -0.581
N -0.838 -1.429 -1.448
C 0.493 -1.720 -1.484
C 1.122 -0.850 -0.616
C 0.138 -0.020 -0.051
C 0.751 0.982 0.880
C 2.152 0.367 1.126
C 2.490 -0.485 -0.122
H -2.070 2.064 0.291
H -2.382 0.898 1.568
H -3.731 1.474 0.560
H -1.577 -1.893 -1.947
H 0.871 -2.510 -2.108
H 0.832 1.958 0.394
H 0.199 1.127 1.808
H 2.092 -0.293 1.992
H 2.908 1.122 1.335
H 3.117 -1.339 0.127
H 3.025 0.111 -0.865

Rotational constants (GHz): 2.138, 0.867, 0.629

### CC(=O)c1[nH]ccc1[C@H](CN)CO, C9H14N2O2

27
C9H14N2O2
C -1.615 1.479 1.767
C -2.347 0.441 0.965
O -3.545 0.250 1.120
C -1.633 -0.369 -0.028
N -2.389 -1.284 -0.717
C -1.620 -1.961 -1.598
C -0.330 -1.484 -1.490
C -0.323 -0.467 -0.500
C 0.899 0.271 -0.041
C 1.795 0.647 -1.220
N 2.891 1.503 -0.768
C 1.676 -0.572 0.973
O 0.900 -0.896 2.115
H -1.233 2.258 1.106
H -0.767 1.035 2.287
H -2.310 1.916 2.477
H -3.375 -1.384 -0.544
H -2.032 -2.723 -2.235
H 0.512 -1.829 -2.065
H 0.603 1.194 0.459
H 2.234 -0.258 -1.643
H 1.176 1.098 -2.003
H 3.566 1.634 -1.509
H 2.540 2.421 -0.530
H 2.536 -0.014 1.331
H 2.036 -1.481 0.479
H 0.155 -1.424 1.814

Rotational constants (GHz): 1.071, 0.589, 0.484